## Computed enthalpies of isomers (gas phase, 298.15 K)

### C7H11FO2 (±0.5 kcal/mol)

{"isomer": "C=C[C@H](F)OC/C=C/OC", "relative_enthalpy_kcal_per_mol": 68.0}
{"isomer": "COC(=O)[C@H]1CC[C@@H]1CF", "relative_enthalpy_kcal_per_mol": 36.4}
{"isomer": "C=C[C@H](CF)OC(=O)CC", "relative_enthalpy_kcal_per_mol": 32.3}
{"isomer": "CC(=O)O[C@H]1CC[C@@H]1CF", "relative_enthalpy_kcal_per_mol": 31.6}
{"isomer": "COC(=O)[C@H]1CCC[C@@H]1F", "relative_enthalpy_kcal_per_mol": 16.4}
{"isomer": "COC(=O)[C@H]1CC[C@H](F)C1", "relative_enthalpy_kcal_per_mol": 15.3}
{"isomer": "CC(C)[C@H]1C(=O)OC[C@H]1F", "relative_enthalpy_kcal_per_mol": 15.1}
{"isomer": "CC(=O)O[C@H]1CCC[C@@H]1F", "relative_enthalpy_kcal_per_mol": 12.8}
{"isomer": "CC(=O)O[C@H]1CC[C@H](F)C1", "relative_enthalpy_kcal_per_mol": 10.9}
{"isomer": "O=C(O)[C@H]1CCCC[C@@H]1F", "relative_enthalpy_kcal_per_mol": 1.0}
{"isomer": "O=C(O)[C@@H]1CC[C@@H](F)CC1", "relative_enthalpy_kcal_per_mol": 0.3}
{"isomer": "O=C(O)[C@H]1CCC[C@H](F)C1", "relative_enthalpy_kcal_per_mol": 0.0}

### C9H17NOS2 (±0.2 kcal/mol)

{"isomer": "N[C@]1(CCO)C[C@]2(S)CCC[C@H]2S1", "relative_enthalpy_kcal_per_mol": 8.8}
{"isomer": "N[C@]1(CCO)C[C@@]2(S)CCC[C@@H]2S1", "relative_enthalpy_kcal_per_mol": 6.3}
{"isomer": "N[C@]1(CCO)C[C@]2(S)CCC[C@@H]2S1", "relative_enthalpy_kcal_per_mol": 0.3}
{"isomer": "N[C@]1(CCO)C[C@@]2(S)CCC[C@H]2S1", "relative_enthalpy_kcal_per_mol": 0.0}

### C6H9NO4S (±0.2 kcal/mol)

{"isomer": "CC(=O)OCC(=O)/N=C/[S@](C)=O", "relative_enthalpy_kcal_per_mol": 1.1}
{"isomer": "CC(=O)OCC(=O)/N=C\\[S@](C)=O", "relative_enthalpy_kcal_per_mol": 0.0}

### C11H16O (±0.2 kcal/mol)

{"isomer": "CC(=O)[C@@H]1C=C[C@@H](C(C)C)C=C1", "relative_enthalpy_kcal_per_mol": 0.0}
{"isomer": "CC(=O)[C@@H]1C=C[C@H](C(C)C)C=C1", "relative_enthalpy_kcal_per_mol": 0.0}

### C11H13NO3 (±0.2 kcal/mol)

{"isomer": "C/N=C(\\COc1ccccc1)OC(C)=O", "relative_enthalpy_kcal_per_mol": 3.4}
{"isomer": "C/N=C(/COc1ccccc1)OC(C)=O", "relative_enthalpy_kcal_per_mol": 0.0}

### C13H15BrO (±0.2 kcal/mol)

{"isomer": "O=C1CC[C@H](Br)C[C@@H]1Cc1ccccc1", "relative_enthalpy_kcal_per_mol": 0.6}
{"isomer": "O=C1CC[C@H](Br)C[C@H]1Cc1ccccc1", "relative_enthalpy_kcal_per_mol": 0.0}

### C11H16O (±0.2 kcal/mol)

{"isomer": "C#C/C=C\\OCC(=C)C(C)(C)C", "relative_enthalpy_kcal_per_mol": 0.2}
{"isomer": "C#C/C=C/OCC(=C)C(C)(C)C", "relative_enthalpy_kcal_per_mol": 0.0}

### C6H7NO4 (±0.2 kcal/mol)

{"isomer": "C=C/C=C(/OC)C(=O)[N+](=O)[O-]", "relative_enthalpy_kcal_per_mol": 0.2}
{"isomer": "C=C/C=C(\\OC)C(=O)[N+](=O)[O-]", "relative_enthalpy_kcal_per_mol": 0.0}